Geometry and vibrations (calculated, gas phase, Å, at the energy minimum)

C=C[C@H](OC#N)C1CC1, C7H9NO:

Harmonic vibrations (cm^-1): 53, 62, 88, 132, 185, 262, 302, 389, 445, 465, 518, 579, 700, 779, 833, 878, 894, 936, 967, 968, 1003, 1010, 1059, 1082, 1119, 1136, 1173, 1202, 1224, 1235, 1299, 1322, 1329, 1441, 1475, 1479, 1523, 1695, 2295, 3062, 3150, 3151, 3154, 3170, 3176, 3238, 3247, 3250
Zero-point energy: 3.976 eV
Entropy at 298.15 K (vibrations below 60 cm^-1 counted as 60): 402.1 J/(mol K)
Rotational constants (GHz): 2.553, 1.167, 0.875

18
C=C[C@H](OC#N)C1CC1
C 2.1246 -1.3295 0.5086
N 1.6982 -0.7001 -3.2556
H 3.0809 -1.4220 1.0014
O 0.4355 0.6674 -1.6626
C -0.7308 0.8846 0.3907
C 1.5456 -0.1442 0.3332
H 1.6553 -2.2381 0.1557
H -1.6010 -0.8541 1.4559
H -2.7770 1.6864 0.1130
H -0.3448 1.8579 0.6604
C -2.1926 0.7811 0.0731
H -1.8872 0.7429 2.2784
C 0.2284 0.0132 -0.3440
H -2.4816 0.0849 -0.7000
H -0.2176 -0.9621 -0.5496
C -1.6660 0.2199 1.3619
C 1.1065 -0.0555 -2.4922
H 2.0237 0.7672 0.6717

C=C[C@H](OC#N)N(C)C, C6H10N2O:

Harmonic vibrations (cm^-1): 38, 84, 100, 152, 186, 212, 239, 276, 294, 385, 445, 504, 522, 527, 591, 664, 771, 904, 966, 981, 1016, 1079, 1089, 1125, 1128, 1138, 1195, 1239, 1313, 1338, 1380, 1410, 1449, 1461, 1482, 1491, 1505, 1515, 1533, 1702, 2289, 3008, 3009, 3069, 3095, 3102, 3134, 3148, 3164, 3179, 3259
Zero-point energy: 4.270 eV
Entropy at 298.15 K (vibrations below 60 cm^-1 counted as 60): 413.2 J/(mol K)
Rotational constants (GHz): 2.220, 1.340, 0.958

19
C=C[C@H](OC#N)N(C)C
H -0.4475 1.4998 0.5520
H 2.2604 1.3357 -1.6331
O -1.2995 0.0049 -0.6157
H 2.5203 -0.9372 -0.8982
C -0.3259 -0.3629 1.6082
H 0.6294 1.0117 -2.2493
C 1.4720 -0.9801 -0.6109
H -1.2716 -1.7930 2.8081
H 1.3725 -1.6372 0.2485
H -2.0382 -1.5085 1.1512
C 1.2068 1.2990 -1.3649
N 1.0317 0.3638 -0.2649
N -3.4411 1.1541 -0.3351
H 0.4398 -0.1352 2.3394
H 0.8979 -1.4001 -1.4431
H 0.8948 2.2934 -1.0513
C -0.2162 0.4515 0.3578
C -1.2637 -1.2691 1.8642
C -2.4220 0.6093 -0.4629

C=C[C@H](OC#N)OC(F)(F)F, C5H4F3NO2:

Harmonic vibrations (cm^-1): 29, 45, 66, 101, 159, 182, 241, 336, 382, 440, 483, 520, 529, 594, 623, 647, 701, 770, 880, 919, 986, 1004, 1018, 1055, 1090, 1182, 1224, 1269, 1320, 1326, 1379, 1434, 1460, 1703, 2306, 3128, 3172, 3194, 3270
Zero-point energy: 2.552 eV
Entropy at 298.15 K (vibrations below 60 cm^-1 counted as 60): 428.7 J/(mol K)
Rotational constants (GHz): 1.653, 0.833, 0.689

15
C=C[C@H](OC#N)OC(F)(F)F
C -0.2293 0.4828 2.0791
C 1.7209 1.0655 -1.0703
F 0.1889 1.7413 2.1400
O 0.5647 1.5133 -0.6864
C -0.3406 -1.8323 -1.1563
O 0.1094 -0.1204 0.9126
F -1.5519 0.4981 2.2541
H -0.0247 -2.2336 -0.2057
H -0.4780 -2.5176 -1.9783
H -0.8582 -0.1248 -2.2796
N 2.7664 0.7124 -1.4251
F 0.3200 -0.2038 3.0555
C -0.5511 -0.5315 -1.3257
C -0.3670 0.4886 -0.2553
H -1.2695 1.0619 -0.0586

C=C[C@H](OC#N)[N+](=O)[O-], C4H4N2O3:

Harmonic vibrations (cm^-1): 41, 60, 84, 152, 242, 295, 335, 401, 459, 491, 571, 678, 756, 795, 900, 939, 984, 995, 1008, 1156, 1197, 1302, 1323, 1356, 1391, 1471, 1640, 1697, 2314, 3159, 3176, 3188, 3257
Zero-point energy: 2.344 eV
Entropy at 298.15 K (vibrations below 60 cm^-1 counted as 60): 391.8 J/(mol K)
Rotational constants (GHz): 2.135, 1.579, 1.057

13
C=C[C@H](OC#N)[N+](=O)[O-]
O -1.5480 -0.1277 -0.7234
C -1.1287 0.1414 -1.9243
H 1.2558 0.1275 -0.8414
O -0.8076 2.3060 -0.0921
C 1.3992 -1.3835 0.6322
H -1.0096 -0.5368 1.1685
C 0.7824 -0.4080 -0.0284
C -0.6007 0.0070 0.3259
N -0.5807 1.4670 0.7556
H 0.9160 -1.9078 1.4449
O -0.2903 1.6560 1.9226
N -0.7937 0.3351 -3.0162
H 2.4059 -1.6762 0.3760